Calculated enthalpies of isomers (isolated molecules, 298.15 K, from a machine-learned potential, ±1 kJ/mol)

**C9H16**

isomer: relative enthalpy (kJ/mol)
- C=C/C=C(/C)C(C)(C)C: 15.8
- C=C/C=C(\C)C(C)(C)C: 0.0

**C16H22**

- C=C(C)[C@@H]1CC[C@H](c2ccc(C)cc2)CC1: 6.6
- C=C(C)[C@@H]1CC[C@@H](c2ccc(C)cc2)CC1: 0.0

**C13H17NO**

- NC(=O)[C@H]1CC[C@@H](Cc2ccccc2)C1: 0.0
- NC(=O)[C@H]1CC[C@H](Cc2ccccc2)C1: 2.9